# Enthalpies of homolysis, calculated (isolated molecules, 298.15 K, ±2 kJ/mol)

## N#CC=CC(=O)CC#N

bond	radicals formed	enthalpy of homolysis (kJ/mol)
C-C	N#CC=C[C]=O + [CH2]C#N	311.2
C-H	N#C[CH]C(=O)C=CC#N + [H]	370.2
C-C	[CH]=CC#N + N#CC[C]=O	408.0
C-H	N#C[C]=CC(=O)CC#N + [H]	446.6
C-C	[CH2]C(=O)C=CC#N + [C]#N	466.6
C-H	N#CC=[C]C(=O)CC#N + [H]	468.7
C-C	[C]#N + [CH]=CC(=O)CC#N	539.1

## Cc1cc(S)no1

bond	radicals formed	enthalpy of homolysis (kJ/mol)
S-H	Cc1cc([S])no1 + [H]	352.3
C-H	[CH2]c1cc(S)no1 + [H]	378.0
C-S	Cc1c[c]no1 + [SH]	383.9
C-C	[CH3] + Sc1c[c]on1	471.5
C-H	Cc1[c]c(S)no1 + [H]	509.3

## CC(C)(C)N1CC1CF

bond	radicals formed	enthalpy of homolysis (kJ/mol)
C-N	C[C](C)C + FCC1C[N]1	329.7
C-C	[CH3] + C[C](C)N1CC1CF	344.4
C-C	CC(C)(C)N1[CH]C1 + [CH2]F	403.9
C-H	CC(C)(C)N1CC1[CH]F + [H]	412.8
C-H	[CH2]C(C)(C)N1CC1CF + [H]	424.2
C-H	CC(C)(C)N1[CH]C1CF + [H]	433.2
C-H	CC(C)(C)N1C[C]1CF + [H]	433.5
C-F	[CH2]C1CN1C(C)(C)C + [F]	461.8